A distorted molecule: calculated positions (Å), displacements from the relaxed shape (Å), forces (eV/Å, ±0.009) and work on the way back, half of force times distance (eV); atoms in the order of the SMILES, hydrogens last

# NC[C@H]1COC(=O)[C@@H]1C(F)F

| atom | x (Å) | y (Å) | z (Å) | dx (Å) | dy (Å) | dz (Å) | Fx (eV/Å) | Fy (eV/Å) | Fz (eV/Å) | work (eV) |
| --- | --- | --- | --- | --- | --- | --- | --- | --- | --- | --- |
| N1 | 1.212 | 1.969 | -0.057 | 0.031 | 0.052 | -0.021 | -5.813 | -4.364 | 2.229 | 0.227 |
| C2 | 0.901 | 0.947 | -1.049 | -0.006 | 0.010 | 0.037 | 1.795 | 0.671 | -1.127 | 0.023 |
| C3 | 0.334 | -0.336 | -0.528 | -0.043 | 0.032 | -0.026 | 1.818 | -1.901 | 0.541 | 0.077 |
| C4 | 1.370 | -1.144 | 0.340 | -0.044 | -0.009 | 0.028 | -0.866 | 1.710 | -1.081 | 0.004 |
| O5 | 0.631 | -1.876 | 1.258 | -0.035 | 0.097 | 0.042 | 1.384 | -3.065 | 1.564 | 0.140 |
| C6 | -0.633 | -1.525 | 1.441 | -0.051 | -0.037 | 0.069 | 5.761 | 5.667 | -7.216 | 0.501 |
| O7 | -1.442 | -2.013 | 2.029 | -0.041 | -0.022 | -0.053 | -5.675 | -3.875 | 4.997 | -0.027 |
| C8 | -0.703 | -0.261 | 0.486 | 0.032 | -0.028 | -0.043 | -3.213 | 1.239 | 3.075 | 0.135 |
| C9 | -2.112 | -0.111 | 0.020 | 0.024 | -0.034 | 0.014 | -1.258 | 0.592 | -0.241 | 0.027 |
| F10 | -2.242 | 1.129 | -0.568 | 0.028 | -0.032 | -0.013 | -0.063 | 0.021 | 0.151 | 0.002 |
| F11 | -2.424 | -0.993 | -0.969 | -0.039 | -0.011 | 0.005 | 0.176 | -0.214 | 0.171 | 0.002 |
| H12 | 1.846 | 2.591 | -0.253 | -0.046 | 0.024 | 0.084 | 4.280 | 3.884 | -1.795 | 0.127 |
| H13 | 0.328 | 2.442 | 0.169 | -0.026 | -0.026 | 0.016 | 0.847 | -0.097 | 0.036 | 0.009 |
| H14 | 1.837 | 0.759 | -1.636 | -0.006 | 0.037 | -0.031 | -0.639 | -0.172 | 0.559 | 0.010 |
| H15 | 0.217 | 1.310 | -1.777 | 0.015 | 0.009 | 0.060 | -0.712 | 0.461 | -0.729 | 0.025 |
| H16 | 0.007 | -1.014 | -1.348 | -0.015 | -0.011 | -0.033 | 0.174 | 0.693 | 0.350 | 0.011 |
| H17 | 2.016 | -1.706 | -0.277 | -0.024 | 0.082 | 0.013 | 0.285 | -1.389 | -0.488 | 0.064 |
| H18 | 2.004 | -0.484 | 0.866 | -0.027 | -0.030 | -0.031 | 0.543 | 1.038 | 0.700 | 0.034 |
| H19 | -0.586 | 0.596 | 1.243 | -0.057 | -0.014 | 0.048 | 0.229 | -0.901 | -1.158 | 0.028 |
| H20 | -2.913 | -0.193 | 0.800 | -0.019 | 0.001 | 0.023 | 0.946 | 0.000 | -0.540 | 0.015 |

Sum of the work: 1.433 eV. Energy above the relaxed shape: 1.397 eV